**Computed reaction enthalpies from bond strengths (gas phase, 298.15 K, bond dissociation enthalpies in kcal/mol, from a machine-learned potential, ±0.5 kcal/mol)**

Cc1ccc(CF)cc1 + OO (hydrogen peroxide) -> OCF + Cc1ccc(O)cc1; broken C-C in Cc1ccc(CF)cc1 103.5, O-O in OO (hydrogen peroxide) 50.1; formed C-O in OCF 103.1, C-O in Cc1ccc(O)cc1 111.2; ΔH 153.6 - 214.3 = -60.7 kcal/mol